## Conformers (computed, isolated molecules, atoms numbered as in the SMILES, hydrogens last, machine-learned potential, ±0.004 eV)

### C#C[C@@H]1CCC[C@H](/N=C/c2ccco2)[C@@H]1C(=O)O

conformer,shape,energy above the lowest (eV)
1,C6-C7-N8-C9 115°; N8-C9-C10-C11 -1°; C7-C15-C16-O17 -67°; C15-C16-O18-H33 -179°; C2 on C3 equatorial; N8 on C7 equatorial; C16 on C15 axial,0.000
2,C6-C7-N8-C9 104°; N8-C9-C10-C11 1°; C7-C15-C16-O17 -134°; C15-C16-O18-H33 -12°; C2 on C3 equatorial; N8 on C7 equatorial; C16 on C15 axial; hydrogen bond O18-H···N8 1.76 Å,0.004
3,C6-C7-N8-C9 102°; N8-C9-C10-C11 -180°; C7-C15-C16-O17 -133°; C15-C16-O18-H33 -12°; C2 on C3 equatorial; N8 on C7 equatorial; C16 on C15 axial; hydrogen bond O18-H···N8 1.77 Å,0.008
4,C6-C7-N8-C9 129°; N8-C9-C10-C11 -1°; C7-C15-C16-O17 15°; C15-C16-O18-H33 -179°; C2 on C3 axial; N8 on C7 axial; C16 on C15 equatorial,0.057

### C#C[C@@H]1CCC[C@@](O)(C(C)=O)CSC1

conformer,shape,energy above the lowest (eV)
1,C6-C7-O8-H23 124°; C6-C7-C9-C10 55°; hydrogen bond O8-H···O11 1.92 Å,0.000
2,C6-C7-O8-H23 -57°; C6-C7-C9-C10 -96°,0.050
3,C6-C7-O8-H23 -76°; C6-C7-C9-C10 -108°,0.092
4,C6-C7-O8-H23 118°; C6-C7-C9-C10 62°; hydrogen bond O8-H···O11 1.92 Å,0.135

### C#C[C@@H]1CCC[C@@H](O)[C@@H]1O

conformer,shape,energy above the lowest (eV)
1,C6-C7-O8-H20 166°; C7-C9-O10-H22 -76°; C2 on C3 axial; O8 on C7 equatorial; O10 on C9 equatorial,0.000
2,C6-C7-O8-H20 -59°; C7-C9-O10-H22 -175°; C2 on C3 equatorial; O8 on C7 axial; O10 on C9 axial,0.082
3,C6-C7-O8-H20 -170°; C7-C9-O10-H22 -175°; C2 on C3 equatorial; O8 on C7 axial; O10 on C9 axial,0.082
4,C6-C7-O8-H20 -69°; C7-C9-O10-H22 45°; C2 on C3 axial; O8 on C7 equatorial; O10 on C9 equatorial; hydrogen bond O10-H···O8 2.24 Å,0.088